Enthalpies of isomers (computed, isolated molecules, 298.15 K, ±0.2 kcal/mol)

C6H8BrNO2:

isomer: ΔH relative to the lowest isomer listed (kcal/mol)
CC(=O)NCC(=O)/C=C\Br: 2.5
CC(=O)NCC(=O)/C=C/Br: 0.0

C10H9NS:

CC#C/C=C/C=N\c1cccs1: 3.0
CC#C/C=C\C=N\c1cccs1: 0.0
CC#C/C=C\C=N/c1cccs1: 3.3
CC#C/C=C/C=N/c1cccs1: 2.4